## Conformers, calculated (isolated molecules, atoms numbered as in the SMILES, hydrogens last, from a machine-learned potential, ±0.1 kcal/mol)

### C[Si](C)(CC(=O)Oc1nccc2cccnc12)[C@H]1OCC[C@H]1O

conformer: shape | energy above the lowest (kcal/mol)
1: C1-Si2-C4-C5 -55°; Si2-C4-C5-O6 -86°; C4-C5-O7-C8 178°; C5-O7-C8-N9 -110°; C1-Si2-C18-O19 -63°; hydrogen bond O23-H···N16 2.02 Å | 0.00
2: C1-Si2-C4-C5 -84°; Si2-C4-C5-O6 -96°; C4-C5-O7-C8 -178°; C5-O7-C8-N9 95°; C1-Si2-C18-O19 -64°; hydrogen bond O23-H···N9 1.93 Å | 0.50
3: C1-Si2-C4-C5 56°; Si2-C4-C5-O6 -97°; C4-C5-O7-C8 -173°; C5-O7-C8-N9 -112°; C1-Si2-C18-O19 72° | 2.62
4: C1-Si2-C4-C5 -50°; Si2-C4-C5-O6 90°; C4-C5-O7-C8 171°; C5-O7-C8-N9 111°; C1-Si2-C18-O19 -171° | 3.53
5: C1-Si2-C4-C5 70°; Si2-C4-C5-O6 90°; C4-C5-O7-C8 171°; C5-O7-C8-N9 112°; C1-Si2-C18-O19 69° | 4.26

### C[Si](C)(CC(F)(F)C=O)[C@H]1CC[C@]2(COC(N)=O)O[C@H](Cl)C[C@@H]12

1: C1-Si2-C4-C5 68°; Si2-C4-C5-F6 67°; C4-C5-C8-O9 6°; C1-Si2-C10-C11 58°; C12-C13-C14-O15 -80° | 0.00
2: C1-Si2-C4-C5 -113°; Si2-C4-C5-F6 -58°; C4-C5-C8-O9 -3°; C1-Si2-C10-C11 60°; C12-C13-C14-O15 -80° | 0.30
3: C1-Si2-C4-C5 155°; Si2-C4-C5-F6 52°; C4-C5-C8-O9 -3°; C1-Si2-C10-C11 -179°; C12-C13-C14-O15 -80° | 0.98
4: C1-Si2-C4-C5 -40°; Si2-C4-C5-F6 -163°; C4-C5-C8-O9 11°; C1-Si2-C10-C11 168°; C12-C13-C14-O15 -66° | 1.51
5: C1-Si2-C4-C5 -169°; Si2-C4-C5-F6 -48°; C4-C5-C8-O9 -98°; C1-Si2-C10-C11 -171°; C12-C13-C14-O15 -82° | 1.58

### C[Si](C)(CC(F)(F)C=O)[C@H]1CC[C@]2(COC(N)=O)O[C@@H](Cl)C[C@@H]12

1: C1-Si2-C4-C5 56°; Si2-C4-C5-F6 48°; C4-C5-C8-O9 -14°; C1-Si2-C10-C11 65°; C12-C13-C14-O15 -64° | 0.00
2: C1-Si2-C4-C5 -58°; Si2-C4-C5-F6 -63°; C4-C5-C8-O9 -1°; C1-Si2-C10-C11 173°; C12-C13-C14-O15 -65° | 0.03
3: C1-Si2-C4-C5 -64°; Si2-C4-C5-F6 51°; C4-C5-C8-O9 -91°; C1-Si2-C10-C11 175°; C12-C13-C14-O15 -64° | 0.92
4: C1-Si2-C4-C5 57°; Si2-C4-C5-F6 165°; C4-C5-C8-O9 -12°; C1-Si2-C10-C11 64°; C12-C13-C14-O15 -69° | 0.97
5: C1-Si2-C4-C5 77°; Si2-C4-C5-F6 67°; C4-C5-C8-O9 0°; C1-Si2-C10-C11 -59°; C12-C13-C14-O15 171° | 1.06

### C[Si](C)(CC(F)(F)C=O)[C@H]1CC[C@@]2(COC(N)=O)O[C@H](Cl)C[C@H]12

1: C1-Si2-C4-C5 -47°; Si2-C4-C5-F6 175°; C4-C5-C8-O9 -83°; C1-Si2-C10-C11 -175°; C12-C13-C14-O15 -20°; hydrogen bond N17-H···O9 2.28 Å | 0.00
2: C1-Si2-C4-C5 -63°; Si2-C4-C5-F6 -62°; C4-C5-C8-O9 -3°; C1-Si2-C10-C11 179°; C12-C13-C14-O15 69° | 1.20
3: C1-Si2-C4-C5 180°; Si2-C4-C5-F6 -59°; C4-C5-C8-O9 3°; C1-Si2-C10-C11 -65°; C12-C13-C14-O15 -39° | 1.34
4: C1-Si2-C4-C5 68°; Si2-C4-C5-F6 64°; C4-C5-C8-O9 4°; C1-Si2-C10-C11 -64°; C12-C13-C14-O15 67° | 1.40
5: C1-Si2-C4-C5 -165°; Si2-C4-C5-F6 -46°; C4-C5-C8-O9 10°; C1-Si2-C10-C11 -170°; C12-C13-C14-O15 -168° | 1.84

### C[Si](C)(CC(F)(F)C=O)[C@H]1CC[C@@]2(COC(N)=O)O[C@H](Cl)C[C@@H]12

1: C1-Si2-C4-C5 141°; Si2-C4-C5-F6 -177°; C4-C5-C8-O9 8°; C1-Si2-C10-C11 48°; C12-C13-C14-O15 -68° | 0.00
2: C1-Si2-C4-C5 -78°; Si2-C4-C5-F6 -71°; C4-C5-C8-O9 -13°; C1-Si2-C10-C11 60°; C12-C13-C14-O15 -56° | 0.28
3: C1-Si2-C4-C5 29°; Si2-C4-C5-F6 46°; C4-C5-C8-O9 -9°; C1-Si2-C10-C11 -51°; C12-C13-C14-O15 55° | 0.50
4: C1-Si2-C4-C5 37°; Si2-C4-C5-F6 46°; C4-C5-C8-O9 -13°; C1-Si2-C10-C11 70°; C12-C13-C14-O15 -64° | 0.65
5: C1-Si2-C4-C5 37°; Si2-C4-C5-F6 46°; C4-C5-C8-O9 -11°; C1-Si2-C10-C11 -176°; C12-C13-C14-O15 -176° | 1.41

### C[Si](C)(CC(F)(F)F)c1cccc(NO)c1

1: C1-Si2-C4-C5 -60°; Si2-C4-C5-F6 -59°; C1-Si2-C9-C10 145°; C12-C13-N14-O15 157°; C13-N14-O15-H29 123° | 0.00
2: C1-Si2-C4-C5 -62°; Si2-C4-C5-F6 -60°; C1-Si2-C9-C10 171°; C12-C13-N14-O15 26°; C13-N14-O15-H29 -122° | 0.05
3: C1-Si2-C4-C5 -62°; Si2-C4-C5-F6 -180°; C1-Si2-C9-C10 -34°; C12-C13-N14-O15 26°; C13-N14-O15-H29 -123° | 0.09
4: C1-Si2-C4-C5 -58°; Si2-C4-C5-F6 -178°; C1-Si2-C9-C10 178°; C12-C13-N14-O15 -158°; C13-N14-O15-H29 -123° | 0.12
5: C1-Si2-C4-C5 42°; Si2-C4-C5-F6 -67°; C1-Si2-C9-C10 141°; C12-C13-N14-O15 26°; C13-N14-O15-H29 -123° | 0.34